Conformers, computed (isolated molecules, atoms numbered as in the SMILES, hydrogens last, ±0.1 kcal/mol)

**C#C[C@@H]1CC[C@H](C(=O)O)C1**

conformer: shape | ΔE (kcal/mol)
1: C5-C6-C7-O8 -15°; C6-C7-O9-H18 177° | 0.00
2: C5-C6-C7-O8 -93°; C6-C7-O9-H18 -177° | 0.23
3: C5-C6-C7-O8 9°; C6-C7-O9-H18 -179° | 0.70
4: C5-C6-C7-O8 127°; C6-C7-O9-H18 -180° | 0.77

**CO[C@@H]1N[C@@H](Nc2ccnc(C(N)=O)n2)[C@@H]([N+](=O)[O-])CO1**

1: C1-O2-C3-N4 -173°; N4-C5-N6-C7 -168°; C5-N6-C7-C8 -172°; N10-C11-C12-N13 -7°; C11-C12-N13-H31 6°; O2 on C3 axial; N6 on C5 equatorial; N17 on C16 axial | 0.00
2: C1-O2-C3-N4 -169°; N4-C5-N6-C7 -175°; C5-N6-C7-C8 -172°; N10-C11-C12-N13 -9°; C11-C12-N13-H31 7° | 3.55
3: C1-O2-C3-N4 -173°; N4-C5-N6-C7 -79°; C5-N6-C7-C8 -9°; N10-C11-C12-N13 -1°; C11-C12-N13-H31 179°; O2 on C3 axial; N6 on C5 equatorial; N17 on C16 axial; hydrogen bond N6-H···O18 2.08 Å | 3.57
4: C1-O2-C3-N4 -173°; N4-C5-N6-C7 -161°; C5-N6-C7-C8 -168°; N10-C11-C12-N13 -178°; C11-C12-N13-H31 6°; O2 on C3 axial; N6 on C5 equatorial; N17 on C16 axial; hydrogen bond N6-H···O18 2.17 Å | 3.62

**CO[C@@H]1N[C@@H](Nc2ccnc(C(N)=O)n2)[C@H]([N+](=O)[O-])CO1**

1: C1-O2-C3-N4 -66°; N4-C5-N6-C7 58°; C5-N6-C7-C8 176°; N10-C11-C12-N13 -4°; C11-C12-N13-H31 178°; O2 on C3 axial; N6 on C5 equatorial; N17 on C16 equatorial; hydrogen bond N4-H···N15 2.19 Å | 0.00
2: C1-O2-C3-N4 -171°; N4-C5-N6-C7 -70°; C5-N6-C7-C8 -169°; N10-C11-C12-N13 10°; C11-C12-N13-H31 -7°; O2 on C3 axial; N6 on C5 equatorial; N17 on C16 equatorial; hydrogen bond N4-H···N15 2.20 Å; hydrogen bond N6-H···O19 2.16 Å | 0.10
3: C1-O2-C3-N4 -173°; N4-C5-N6-C7 -150°; C5-N6-C7-C8 176°; N10-C11-C12-N13 160°; C11-C12-N13-H31 -3°; O2 on C3 axial; N6 on C5 equatorial; N17 on C16 equatorial; hydrogen bond N13-H···O19 2.17 Å | 2.43
4: C1-O2-C3-N4 -174°; N4-C5-N6-C7 54°; C5-N6-C7-C8 -174°; N10-C11-C12-N13 -179°; C11-C12-N13-H31 7°; O2 on C3 axial; N6 on C5 equatorial; N17 on C16 equatorial; hydrogen bond N4-H···N15 2.23 Å | 3.69
5: C1-O2-C3-N4 -175°; N4-C5-N6-C7 -157°; C5-N6-C7-C8 166°; N10-C11-C12-N13 -176°; C11-C12-N13-H31 5°; O2 on C3 equatorial; N6 on C5 axial; N17 on C16 axial | 4.13

**CO[C@@H]1N[C@H](Nc2ccnc(C(N)=O)n2)[C@@H]([N+](=O)[O-])CO1**

1: C1-O2-C3-N4 -176°; N4-C5-N6-C7 -57°; C5-N6-C7-C8 176°; N10-C11-C12-N13 0°; C11-C12-N13-H31 -179°; O2 on C3 equatorial; N6 on C5 equatorial; N17 on C16 equatorial; hydrogen bond N4-H···N15 2.29 Å | 0.00
2: C1-O2-C3-N4 -168°; N4-C5-N6-C7 75°; C5-N6-C7-C8 163°; N10-C11-C12-N13 -4°; C11-C12-N13-H31 178°; hydrogen bond N4-H···N15 2.23 Å; hydrogen bond N6-H···O19 2.21 Å | 1.19
3: C1-O2-C3-N4 -70°; N4-C5-N6-C7 -58°; C5-N6-C7-C8 178°; N10-C11-C12-N13 0°; C11-C12-N13-H31 179°; hydrogen bond N4-H···N15 2.25 Å | 1.44
4: C1-O2-C3-N4 74°; N4-C5-N6-C7 -57°; C5-N6-C7-C8 177°; N10-C11-C12-N13 5°; C11-C12-N13-H31 -177°; hydrogen bond N4-H···N15 2.17 Å | 1.93
5: C1-O2-C3-N4 -173°; N4-C5-N6-C7 -55°; C5-N6-C7-C8 174°; N10-C11-C12-N13 179°; C11-C12-N13-H31 5°; O2 on C3 equatorial; N6 on C5 equatorial; N17 on C16 equatorial; hydrogen bond N4-H···N15 2.24 Å | 3.41

**CO[C@@H]1N[C@H](Nc2ccnc(C(N)=O)n2)[C@H]([N+](=O)[O-])CO1**

1: C1-O2-C3-N4 -175°; N4-C5-N6-C7 161°; C5-N6-C7-C8 177°; N10-C11-C12-N13 6°; C11-C12-N13-H31 -177°; O2 on C3 equatorial; N6 on C5 equatorial; N17 on C16 axial; hydrogen bond N4-H···O19 2.30 Å | 0.00
2: C1-O2-C3-N4 -174°; N4-C5-N6-C7 89°; C5-N6-C7-C8 -164°; N10-C11-C12-N13 0°; C11-C12-N13-H31 179°; O2 on C3 equatorial; N6 on C5 equatorial; N17 on C16 axial; hydrogen bond N6-H···O19 2.22 Å | 0.37
3: C1-O2-C3-N4 -171°; N4-C5-N6-C7 74°; C5-N6-C7-C8 -172°; N10-C11-C12-N13 -2°; C11-C12-N13-H31 1°; O2 on C3 equatorial; N6 on C5 equatorial; N17 on C16 axial; hydrogen bond N6-H···O19 2.01 Å | 1.61
4: C1-O2-C3-N4 -173°; N4-C5-N6-C7 167°; C5-N6-C7-C8 171°; N10-C11-C12-N13 5°; C11-C12-N13-H31 -177°; O2 on C3 equatorial; N6 on C5 equatorial; N17 on C16 axial; hydrogen bond N6-H···O18 2.23 Å | 2.29
5: C1-O2-C3-N4 -169°; N4-C5-N6-C7 74°; C5-N6-C7-C8 -174°; N10-C11-C12-N13 -7°; C11-C12-N13-H31 6°; hydrogen bond N6-H···O19 2.02 Å | 3.72

**CC#CCSSCBr**

1: C3-C4-S5-S6 173°; C4-S5-S6-C7 92°; S5-S6-C7-Br8 -76° | 0.00
2: C3-C4-S5-S6 68°; C4-S5-S6-C7 -89°; S5-S6-C7-Br8 -72° | 0.21
3: C3-C4-S5-S6 -58°; C4-S5-S6-C7 -92°; S5-S6-C7-Br8 76° | 0.26
4: C3-C4-S5-S6 179°; C4-S5-S6-C7 -87°; S5-S6-C7-Br8 -72° | 1.40
5: C3-C4-S5-S6 62°; C4-S5-S6-C7 85°; S5-S6-C7-Br8 69° | 1.59